Isomers, computed (isolated molecules, 298.15 K)

C12H14 (±0.2 kcal/mol):

isomer,enthalpy above the lowest of these (kcal/mol)
C=C(C)/C=C/Cc1ccccc1,0.0
C=C(C)/C=C\Cc1ccccc1,4.3

C11H16O3 (±0.2 kcal/mol):

isomer,enthalpy above the lowest of these (kcal/mol)
COC(=O)[C@H]1CC[C@H](C2CCC2)C1=O,0.0
COC(=O)[C@H]1CC[C@@H](C2CCC2)C1=O,0.1

C16H22N2O3S (±0.3 kcal/mol):

isomer,enthalpy above the lowest of these (kcal/mol)
O=S(=O)(Nc1cccc2c1CC2)[C@H]1CNC[C@H]2OCC[C@@H]2C1,0.0
O=S(=O)(Nc1cccc2c1CC2)[C@H]1CNC[C@@H]2OCC[C@@H]2C1,1.0
O=S(=O)(Nc1cccc2c1CC2)[C@H]1CNC[C@H]2OCC[C@H]2C1,1.2
O=S(=O)(Nc1cccc2c1CC2)[C@H]1CNC[C@@H]2OCC[C@H]2C1,1.9

C10H14O2 (±0.2 kcal/mol):

isomer,enthalpy above the lowest of these (kcal/mol)
CC(C)[C@@H]1C=C[C@H](C(=O)O)C=C1,0.0
CC(C)[C@@H]1C=C[C@@H](C(=O)O)C=C1,0.3

C8H11NO2 (±0.2 kcal/mol):

isomer,enthalpy above the lowest of these (kcal/mol)
C=C/C=C(\N)C(=O)CC(C)=O,0.0
C=C/C=C(/N)C(=O)CC(C)=O,4.0

C6H9ClF3NO2 (±0.6 kcal/mol):

isomer,enthalpy above the lowest of these (kcal/mol)
CC(=O)N[C@H](Cl)CCOC(F)(F)F,0.0
CN(CCCl)C(=O)COC(F)(F)F,14.7

C5H12NP (±0.17 kcal/mol):

isomer,enthalpy above the lowest of these (kcal/mol)
C[C@H]1C[N@]1P(C)C,0.0
C[C@H]1C[N@@]1P(C)C,0.0

C13H17N7O3S (±1 kcal/mol):

isomer,enthalpy above the lowest of these (kcal/mol)
O=C(Nc1[nH]c(S)cc1C(=O)Nc1nc[nH]n1)NC1CCOCC1,0.0
O=C(N[C@H]1CCCNC1)c1n[nH]nc1NS(=O)(=O)c1ccncc1,39.8
N[C@H]1CCC[C@@]1(Cc1ccccc1S(N)(=O)=O)/N=N/c1nnno1,102.2
Cn1nnc([C@H](CO)C[C@@H](C#CCc2ccnnc2)S(N)(=O)=O)n1,112.3
NN[C@H]1C[C@]1(NO)Sc1cc(CO)cc(/N=N/c2cn[nH]c2O)c1,142.5